Tautomeric equilibria, calculated (isolated molecules, 298.15 K, ±0.4 kcal/mol)

tautomer A	tautomer B	ΔH (A to B) (kcal/mol)	ΔG (A to B) (kcal/mol)	B at equilibrium (%)
CSC1=CCC(=S)C=C1	CSc1ccc(S)cc1	-24.4	-24.6	>99
NCC1=CCC(=O)C=C1	NCc1ccc(O)cc1	-16.6	-16.1	>99
N=C1C=CC(C=O)C=C1	Nc1ccc(C=O)cc1	-31.6	-30.9	>99
N=C1C=CC(=CO)C=C1	Nc1ccc(C=O)cc1	-27.1	-27.2	>99